## Proton affinities, calculated (isolated molecules, 298.15 K, ±2 kJ/mol)

### CC(=O)OC1COC(OC(C)=O)C1

ion formed: atom; proton affinity (kJ/mol)
CC(=O)OC1COC(OC(C)=[OH+])C1: O; 874
CC(=O)OC1CC(OC(C)=[OH+])CO1: O; 841
CC(=O)OC1CC([OH+]C(C)=O)CO1: O; 777

### CC(=O)OC1COC(c2ccccc2)C1

CC(=O)OC1C[OH+]C(c2ccccc2)C1: O; 883
CC(=[OH+])OC1COC(c2ccccc2)C1: O; 881
CC(=O)[OH+]C1COC(c2ccccc2)C1: O; 800